Conformers of C[C@H]1[C@H]2CCC[C@H]2N(C[C@H](O)F)[C@H]1Br (computed, isolated molecules, atoms numbered as in the SMILES, hydrogens last, from a machine-learned potential, ±0.4 kJ/mol):

conformer: shape | energy above the lowest (kJ/mol)
1: C7-N8-C9-C10 -134°; N8-C9-C10-O11 48°; C9-C10-O11-H30 -39°; hydrogen bond O11-H···N8 2.20 Å | 0.00
2: C7-N8-C9-C10 -160°; N8-C9-C10-O11 -66°; C9-C10-O11-H30 -35° | 0.64
3: C7-N8-C9-C10 84°; N8-C9-C10-O11 43°; C9-C10-O11-H30 -27°; hydrogen bond O11-H···N8 2.10 Å | 23.91
4: C7-N8-C9-C10 82°; N8-C9-C10-O11 43°; C9-C10-O11-H30 -28°; hydrogen bond O11-H···N8 2.09 Å | 24.31